**Effects of one substituent (calculated, gas phase, 298.15 K, ±2 kJ/mol)**

Bond dissociation enthalpy

{"substituent": "mercapto", "molecule": "O=C(CCCl)C(O)S", "product": "O=C([CH]CCl)C(O)S + [H]", "bond_dissociation_enthalpy_kj_per_mol": 387}
{"substituent": "fluoromethyl", "molecule": "O=C(CCCl)C(O)CF", "product": "O=C([CH]CCl)C(O)CF + [H]", "bond_dissociation_enthalpy_kj_per_mol": 388}
{"substituent": "methoxycarbonyl", "molecule": "COC(=O)C(O)C(=O)CCCl", "product": "COC(=O)C(O)C(=O)[CH]CCl + [H]", "bond_dissociation_enthalpy_kj_per_mol": 390}
{"substituent": "H", "molecule": "O=C(CO)CCCl", "product": "O=C([CH]CCl)CO + [H]", "bond_dissociation_enthalpy_kj_per_mol": 390}
{"substituent": "chloromethyl", "molecule": "O=C(CCCl)C(O)CCl", "product": "O=C([CH]CCl)C(O)CCl + [H]", "bond_dissociation_enthalpy_kj_per_mol": 390}
{"substituent": "2-hydroxyethyl", "molecule": "O=C(CCCl)C(O)CCO", "product": "O=C([CH]CCl)C(O)CCO + [H]", "bond_dissociation_enthalpy_kj_per_mol": 391}

Condensation of the acid with methylamine with CN

{"substituent": "methylsulfonyl", "molecule": "CS(=O)(=O)C(N)C(=O)O", "product": "CNC(=O)C(N)S(C)(=O)=O + O", "reaction_enthalpy_kj_per_mol": -48}
{"substituent": "carboxy", "molecule": "NC(C(=O)O)C(=O)O", "product": "CNC(=O)C(N)C(=O)O + O", "reaction_enthalpy_kj_per_mol": -48}
{"substituent": "dimethylamino", "molecule": "CN(C)C(N)C(=O)O", "product": "CNC(=O)C(N)N(C)C + O", "reaction_enthalpy_kj_per_mol": -46}
{"substituent": "acetoxy", "molecule": "CC(=O)OC(N)C(=O)O", "product": "CNC(=O)C(N)OC(C)=O + O", "reaction_enthalpy_kj_per_mol": -45}
{"substituent": "trifluoromethoxy", "molecule": "NC(OC(F)(F)F)C(=O)O", "product": "CNC(=O)C(N)OC(F)(F)F + O", "reaction_enthalpy_kj_per_mol": -44}
{"substituent": "cyanomethyl", "molecule": "N#CCC(N)C(=O)O", "product": "CNC(=O)C(N)CC#N + O", "reaction_enthalpy_kj_per_mol": -43}
{"substituent": "methoxy", "molecule": "COC(N)C(=O)O", "product": "CNC(=O)C(N)OC + O", "reaction_enthalpy_kj_per_mol": -42}
{"substituent": "acetamido", "molecule": "CC(=O)NC(N)C(=O)O", "product": "CNC(=O)C(N)NC(C)=O + O", "reaction_enthalpy_kj_per_mol": -42}
{"substituent": "2-thienyl", "molecule": "NC(C(=O)O)c1cccs1", "product": "CNC(=O)C(N)c1cccs1 + O", "reaction_enthalpy_kj_per_mol": -42}
{"substituent": "cyano", "molecule": "N#CC(N)C(=O)O", "product": "CNC(=O)C(N)C#N + O", "reaction_enthalpy_kj_per_mol": -42}
{"substituent": "4-pyridyl", "molecule": "NC(C(=O)O)c1ccncc1", "product": "CNC(=O)C(N)c1ccncc1 + O", "reaction_enthalpy_kj_per_mol": -41}
{"substituent": "4-nitrophenyl", "molecule": "NC(C(=O)O)c1ccc([N+](=O)[O-])cc1", "product": "CNC(=O)C(N)c1ccc([N+](=O)[O-])cc1 + O", "reaction_enthalpy_kj_per_mol": -41}
{"substituent": "4-cyanophenyl", "molecule": "N#Cc1ccc(C(N)C(=O)O)cc1", "product": "CNC(=O)C(N)c1ccc(C#N)cc1 + O", "reaction_enthalpy_kj_per_mol": -41}
{"substituent": "nitro", "molecule": "NC(C(=O)O)[N+](=O)[O-]", "product": "CNC(=O)C(N)[N+](=O)[O-] + O", "reaction_enthalpy_kj_per_mol": -41}
{"substituent": "phenoxy", "molecule": "NC(Oc1ccccc1)C(=O)O", "product": "CNC(=O)C(N)Oc1ccccc1 + O", "reaction_enthalpy_kj_per_mol": -40}
{"substituent": "formyl", "molecule": "NC(C=O)C(=O)O", "product": "CNC(=O)C(N)C=O + O", "reaction_enthalpy_kj_per_mol": -40}
{"substituent": "carbamoyl", "molecule": "NC(=O)C(N)C(=O)O", "product": "CNC(=O)C(N)C(N)=O + O", "reaction_enthalpy_kj_per_mol": -40}
{"substituent": "chloromethyl", "molecule": "NC(CCl)C(=O)O", "product": "CNC(=O)C(N)CCl + O", "reaction_enthalpy_kj_per_mol": -40}
{"substituent": "ethynyl", "molecule": "C#CC(N)C(=O)O", "product": "C#CC(N)C(=O)NC + O", "reaction_enthalpy_kj_per_mol": -40}
{"substituent": "fluoromethyl", "molecule": "NC(CF)C(=O)O", "product": "CNC(=O)C(N)CF + O", "reaction_enthalpy_kj_per_mol": -39}
{"substituent": "propynyl", "molecule": "CC#CC(N)C(=O)O", "product": "CC#CC(N)C(=O)NC + O", "reaction_enthalpy_kj_per_mol": -39}
{"substituent": "4-methylphenyl", "molecule": "Cc1ccc(C(N)C(=O)O)cc1", "product": "CNC(=O)C(N)c1ccc(C)cc1 + O", "reaction_enthalpy_kj_per_mol": -39}
{"substituent": "methoxycarbonyl", "molecule": "COC(=O)C(N)C(=O)O", "product": "CNC(=O)C(N)C(=O)OC + O", "reaction_enthalpy_kj_per_mol": -39}
{"substituent": "trifluoromethyl", "molecule": "NC(C(=O)O)C(F)(F)F", "product": "CNC(=O)C(N)C(F)(F)F + O", "reaction_enthalpy_kj_per_mol": -38}
{"substituent": "bromo", "molecule": "NC(Br)C(=O)O", "product": "CNC(=O)C(N)Br + O", "reaction_enthalpy_kj_per_mol": -38}
{"substituent": "isopropenyl", "molecule": "C=C(C)C(N)C(=O)O", "product": "C=C(C)C(N)C(=O)NC + O", "reaction_enthalpy_kj_per_mol": -38}
{"substituent": "2-furyl", "molecule": "NC(C(=O)O)c1ccco1", "product": "CNC(=O)C(N)c1ccco1 + O", "reaction_enthalpy_kj_per_mol": -38}
{"substituent": "chloro", "molecule": "NC(Cl)C(=O)O", "product": "CNC(=O)C(N)Cl + O", "reaction_enthalpy_kj_per_mol": -38}
{"substituent": "vinyl", "molecule": "C=CC(N)C(=O)O", "product": "C=CC(N)C(=O)NC + O", "reaction_enthalpy_kj_per_mol": -38}
{"substituent": "mercapto", "molecule": "NC(S)C(=O)O", "product": "CNC(=O)C(N)S + O", "reaction_enthalpy_kj_per_mol": -38}
{"substituent": "acetyl", "molecule": "CC(=O)C(N)C(=O)O", "product": "CNC(=O)C(N)C(C)=O + O", "reaction_enthalpy_kj_per_mol": -38}
{"substituent": "methylthio", "molecule": "CSC(N)C(=O)O", "product": "CNC(=O)C(N)SC + O", "reaction_enthalpy_kj_per_mol": -37}
{"substituent": "cyclopropyl", "molecule": "NC(C(=O)O)C1CC1", "product": "CNC(=O)C(N)C1CC1 + O", "reaction_enthalpy_kj_per_mol": -37}
{"substituent": "allyl", "molecule": "C=CCC(N)C(=O)O", "product": "C=CCC(N)C(=O)NC + O", "reaction_enthalpy_kj_per_mol": -36}
{"substituent": "methoxymethyl", "molecule": "COCC(N)C(=O)O", "product": "CNC(=O)C(N)COC + O", "reaction_enthalpy_kj_per_mol": -36}
{"substituent": "dimethylphosphino", "molecule": "CP(C)C(N)C(=O)O", "product": "CNC(=O)C(N)P(C)C + O", "reaction_enthalpy_kj_per_mol": -36}
{"substituent": "2-hydroxyethyl", "molecule": "NC(CCO)C(=O)O", "product": "CNC(=O)C(N)CCO + O", "reaction_enthalpy_kj_per_mol": -35}
{"substituent": "trimethylsilyl", "molecule": "C[Si](C)(C)C(N)C(=O)O", "product": "CNC(=O)C(N)[Si](C)(C)C + O", "reaction_enthalpy_kj_per_mol": -35}
{"substituent": "ethyl", "molecule": "CCC(N)C(=O)O", "product": "CCC(N)C(=O)NC + O", "reaction_enthalpy_kj_per_mol": -35}
{"substituent": "H", "molecule": "NCC(=O)O (glycine)", "product": "CNC(=O)CN + O", "reaction_enthalpy_kj_per_mol": -32}

Proton affinity

{"substituent": "nitro", "molecule": "O=[N+]([O-])c1ccc2cccnc2c1", "product": "O=[N+]([O-])c1ccc2ccc[nH+]c2c1", "proton_affinity_kj_per_mol": 909}
{"substituent": "cyano", "molecule": "N#Cc1ccc2cccnc2c1", "product": "N#Cc1ccc2ccc[nH+]c2c1", "proton_affinity_kj_per_mol": 911}
{"substituent": "trifluoromethyl", "molecule": "FC(F)(F)c1ccc2cccnc2c1", "product": "FC(F)(F)c1ccc2ccc[nH+]c2c1", "proton_affinity_kj_per_mol": 923}
{"substituent": "methylsulfonyl", "molecule": "CS(=O)(=O)c1ccc2cccnc2c1", "product": "CS(=O)(=O)c1ccc2ccc[nH+]c2c1", "proton_affinity_kj_per_mol": 924}
{"substituent": "formyl", "molecule": "O=Cc1ccc2cccnc2c1", "product": "O=Cc1ccc2ccc[nH+]c2c1", "proton_affinity_kj_per_mol": 928}
{"substituent": "carboxy", "molecule": "O=C(O)c1ccc2cccnc2c1", "product": "O=C(O)c1ccc2ccc[nH+]c2c1", "proton_affinity_kj_per_mol": 936}
{"substituent": "fluoro", "molecule": "Fc1ccc2cccnc2c1", "product": "Fc1ccc2ccc[nH+]c2c1", "proton_affinity_kj_per_mol": 939}
{"substituent": "chloro", "molecule": "Clc1ccc2cccnc2c1", "product": "Clc1ccc2ccc[nH+]c2c1", "proton_affinity_kj_per_mol": 939}
{"substituent": "acetyl", "molecule": "CC(=O)c1ccc2cccnc2c1", "product": "CC(=O)c1ccc2ccc[nH+]c2c1", "proton_affinity_kj_per_mol": 939}
{"substituent": "bromo", "molecule": "Brc1ccc2cccnc2c1", "product": "Brc1ccc2ccc[nH+]c2c1", "proton_affinity_kj_per_mol": 939}
{"substituent": "carbamoyl", "molecule": "NC(=O)c1ccc2cccnc2c1", "product": "NC(=O)c1ccc2ccc[nH+]c2c1", "proton_affinity_kj_per_mol": 942}
{"substituent": "methoxycarbonyl", "molecule": "COC(=O)c1ccc2cccnc2c1", "product": "COC(=O)c1ccc2ccc[nH+]c2c1", "proton_affinity_kj_per_mol": 945}
{"substituent": "ethynyl", "molecule": "C#Cc1ccc2cccnc2c1", "product": "C#Cc1ccc2ccc[nH+]c2c1", "proton_affinity_kj_per_mol": 948}
{"substituent": "H", "molecule": "c1ccc2ncccc2c1", "product": "c1ccc2[nH+]cccc2c1", "proton_affinity_kj_per_mol": 952}
{"substituent": "mercapto", "molecule": "Sc1ccc2cccnc2c1", "product": "Sc1ccc2ccc[nH+]c2c1", "proton_affinity_kj_per_mol": 955}
{"substituent": "vinyl", "molecule": "C=Cc1ccc2cccnc2c1", "product": "C=Cc1ccc2ccc[nH+]c2c1", "proton_affinity_kj_per_mol": 960}
{"substituent": "hydroxy", "molecule": "Oc1ccc2cccnc2c1", "product": "Oc1ccc2ccc[nH+]c2c1", "proton_affinity_kj_per_mol": 960}
{"substituent": "acetoxy", "molecule": "CC(=O)Oc1ccc2cccnc2c1", "product": "CC(=O)Oc1ccc2ccc[nH+]c2c1", "proton_affinity_kj_per_mol": 961}
{"substituent": "methyl", "molecule": "Cc1ccc2cccnc2c1", "product": "Cc1ccc2ccc[nH+]c2c1", "proton_affinity_kj_per_mol": 963}
{"substituent": "methylthio", "molecule": "CSc1ccc2cccnc2c1", "product": "CSc1ccc2ccc[nH+]c2c1", "proton_affinity_kj_per_mol": 965}
{"substituent": "ethyl", "molecule": "CCc1ccc2cccnc2c1", "product": "CCc1ccc2ccc[nH+]c2c1", "proton_affinity_kj_per_mol": 965}
{"substituent": "phenyl", "molecule": "c1ccc(-c2ccc3cccnc3c2)cc1", "product": "c1ccc(-c2ccc3ccc[nH+]c3c2)cc1", "proton_affinity_kj_per_mol": 965}
{"substituent": "isopropyl", "molecule": "CC(C)c1ccc2cccnc2c1", "product": "CC(C)c1ccc2ccc[nH+]c2c1", "proton_affinity_kj_per_mol": 967}
{"substituent": "hydroxymethyl", "molecule": "OCc1ccc2cccnc2c1", "product": "OCc1ccc2ccc[nH+]c2c1", "proton_affinity_kj_per_mol": 967}
{"substituent": "methoxy", "molecule": "COc1ccc2cccnc2c1", "product": "COc1ccc2ccc[nH+]c2c1", "proton_affinity_kj_per_mol": 969}
{"substituent": "tert-butyl", "molecule": "CC(C)(C)c1ccc2cccnc2c1", "product": "CC(C)(C)c1ccc2ccc[nH+]c2c1", "proton_affinity_kj_per_mol": 969}
{"substituent": "cyclopropyl", "molecule": "c1cnc2cc(C3CC3)ccc2c1", "product": "c1c[nH+]c2cc(C3CC3)ccc2c1", "proton_affinity_kj_per_mol": 971}
{"substituent": "benzyl", "molecule": "c1ccc(Cc2ccc3cccnc3c2)cc1", "product": "c1ccc(Cc2ccc3ccc[nH+]c3c2)cc1", "proton_affinity_kj_per_mol": 971}
{"substituent": "aminomethyl", "molecule": "NCc1ccc2cccnc2c1", "product": "NCc1ccc2ccc[nH+]c2c1", "proton_affinity_kj_per_mol": 972}
{"substituent": "acetamido", "molecule": "CC(=O)Nc1ccc2cccnc2c1", "product": "CC(=O)Nc1ccc2ccc[nH+]c2c1", "proton_affinity_kj_per_mol": 978}
{"substituent": "amino", "molecule": "Nc1ccc2cccnc2c1", "product": "Nc1ccc2ccc[nH+]c2c1", "proton_affinity_kj_per_mol": 986}
{"substituent": "dimethylamino", "molecule": "CN(C)c1ccc2cccnc2c1", "product": "CN(C)c1ccc2ccc[nH+]c2c1", "proton_affinity_kj_per_mol": 1002}